Interaction energies, computed (isolated molecules, molecules kept rigid in the shapes that they have in contact, zero with the same shapes far apart, ±0.4 kJ/mol)

C#CCCCF and CC(=O)O (acetic acid), F···H:

| distance (Å) | energy (kJ/mol) |
| --- | --- |
| 1.48 | -7 |
| 1.68 | -25 |
| 1.88 | -29 |
| 2.08 | -27 |
| 2.28 | -23 |
| 2.58 | -17 |
| 2.88 | -13 |
| 3.38 | -7 |
| 3.88 | -4 |
| 4.88 | -2 |
| 5.88 | -1 |
| 7.88 | 0 |

C1CO1 (ethylene oxide) and c1ccncc1 (pyridine), O···C:

| distance (Å) | energy (kJ/mol) |
| --- | --- |
| 2.86 | -7 |
| 3.06 | -17 |
| 3.26 | -19 |
| 3.46 | -18 |
| 3.66 | -15 |
| 3.96 | -12 |
| 4.26 | -9 |
| 4.76 | -5 |
| 5.26 | -3 |
| 6.26 | -1 |
| 7.26 | -1 |
| 9.26 | 0 |

c1ccc2ccccc2c1 (naphthalene) and N#N (nitrogen), C···N:

| distance (Å) | energy (kJ/mol) |
| --- | --- |
| 3.00 | -3 |
| 3.20 | -7 |
| 3.40 | -7 |
| 3.60 | -7 |
| 3.80 | -6 |
| 4.10 | -5 |
| 4.40 | -4 |
| 4.90 | -2 |
| 5.40 | -1 |
| 6.40 | -1 |
| 7.40 | 0 |
| 9.40 | 0 |

Nc1ccccc1 (aniline) and CS(C)(=O)=O (dimethyl sulfone), C···S:

| distance (Å) | energy (kJ/mol) |
| --- | --- |
| 3.19 | -19 |
| 3.39 | -32 |
| 3.59 | -35 |
| 3.79 | -34 |
| 3.99 | -30 |
| 4.29 | -24 |
| 4.59 | -18 |
| 5.09 | -12 |
| 5.59 | -8 |
| 6.59 | -4 |
| 7.59 | -2 |
| 9.59 | -1 |